## Computed vibrations (isolated molecules, harmonic)

### NC[C@@H](O)[C@@H](O)C[C@@H]1CO1, C6H13NO3

Frequencies (harmonic, cm-1): 51, 67, 98, 115, 172, 230, 259, 281, 326, 368, 415, 440, 487, 518, 537, 578, 674, 778, 858, 861, 897, 908, 951, 960, 1017, 1055, 1081, 1101, 1113, 1134, 1143, 1163, 1182, 1217, 1252, 1261, 1288, 1295, 1322, 1356, 1369, 1386, 1410, 1438, 1452, 1478, 1479, 1502, 1533, 1662, 2973, 3043, 3052, 3064, 3104, 3109, 3118, 3138, 3215, 3520, 3606, 3715, 3768
Zero-point energy: 526.0 kJ/mol
Entropy at 298.15 K (vibrations below 60 cm^-1 counted as 60): 428.8 J/(mol K)
Rotational constants (GHz): 2.968, 0.667, 0.602

### NC[C@@H](O)[C@@H](O)C[C@H]1CO1, C6H13NO3

Frequencies (harmonic, cm-1): 41, 74, 113, 127, 155, 223, 254, 281, 322, 374, 422, 438, 468, 562, 591, 600, 637, 768, 844, 849, 894, 934, 964, 980, 1011, 1068, 1076, 1101, 1110, 1136, 1153, 1166, 1184, 1198, 1250, 1279, 1304, 1315, 1333, 1343, 1375, 1390, 1404, 1439, 1448, 1474, 1504, 1508, 1541, 1659, 2970, 2991, 3040, 3048, 3098, 3101, 3124, 3137, 3218, 3513, 3602, 3719, 3729
Zero-point energy: 526.2 kJ/mol
Entropy at 298.15 K (vibrations below 60 cm^-1 counted as 60): 426.4 J/(mol K)
Rotational constants (GHz): 3.246, 0.646, 0.587